Vibrations (computed, gas phase, harmonic)

C#Cc1nn[nH]c1OCCC(C)(C)C, C10H15N3O

Vibrational wavenumbers, cm⁻¹: 23, 32, 67, 103, 148, 163, 182, 228, 242, 255, 278, 282, 327, 336, 344, 409, 421, 440, 468, 501, 538, 546, 595, 645, 681, 697, 710, 730, 770, 796, 943, 951, 957, 963, 997, 999, 1021, 1050, 1060, 1097, 1105, 1199, 1234, 1242, 1269, 1290, 1297, 1318, 1345, 1356, 1393, 1404, 1406, 1427, 1434, 1487, 1487, 1492, 1496, 1512, 1515, 1516, 1520, 1526, 1640, 2179, 3024, 3025, 3026, 3031, 3074, 3085, 3100, 3101, 3104, 3105, 3108, 3111, 3149, 3463, 3668
Zero-point energy: 635.6 kJ/mol
Entropy at 298.15 K (vibrations below 60 cm^-1 counted as 60): 497.6 J/(mol K)
Rotational constants (GHz): 1.254, 0.400, 0.348

C#Cc1nnc(C(=O)CCl)[nH]1, C6H4ClN3O

Vibrational wavenumbers, cm⁻¹: 40, 67, 84, 127, 161, 210, 238, 293, 427, 472, 541, 548, 610, 626, 652, 695, 709, 732, 765, 816, 926, 994, 1039, 1074, 1112, 1192, 1198, 1329, 1400, 1449, 1480, 1487, 1559, 1767, 2192, 3089, 3143, 3460, 3647
Zero-point energy: 253.3 kJ/mol
Entropy at 298.15 K (vibrations below 60 cm^-1 counted as 60): 423.3 J/(mol K)
Rotational constants (GHz): 4.052, 0.398, 0.363

C#Cc1nnc(C(=O)N(C)c2[nH]cnc2O)[nH]1, C9H8N6O2

Vibrational wavenumbers, cm⁻¹: 22, 48, 66, 93, 99, 119, 124, 160, 183, 234, 265, 301, 317, 336, 354, 409, 438, 477, 488, 528, 582, 605, 624, 635, 646, 659, 680, 695, 725, 727, 730, 789, 831, 866, 963, 1022, 1043, 1068, 1098, 1110, 1155, 1168, 1169, 1202, 1260, 1304, 1370, 1399, 1413, 1424, 1450, 1475, 1490, 1499, 1507, 1526, 1529, 1574, 1701, 1710, 2192, 3062, 3143, 3173, 3271, 3460, 3562, 3642, 3823
Zero-point energy: 471.4 kJ/mol
Entropy at 298.15 K (vibrations below 60 cm^-1 counted as 60): 519.2 J/(mol K)
Rotational constants (GHz): 0.919, 0.290, 0.246

C#Cc1nnc(C(=O)O)c(/C(=C/c2ccc(N)cc2)NO)n1, C14H11N5O3

Vibrational wavenumbers, cm⁻¹: 25, 39, 50, 55, 74, 102, 104, 132, 160, 173, 194, 213, 224, 238, 296, 310, 319, 331, 346, 373, 402, 422, 450, 462, 512, 516, 532, 547, 554, 575, 593, 620, 641, 654, 666, 672, 677, 729, 733, 743, 759, 780, 821, 832, 843, 847, 864, 883, 924, 962, 968, 997, 1031, 1047, 1069, 1090, 1103, 1151, 1167, 1206, 1224, 1235, 1267, 1320, 1331, 1342, 1366, 1370, 1414, 1432, 1440, 1471, 1503, 1539, 1545, 1561, 1618, 1653, 1664, 1675, 1792, 2183, 3171, 3173, 3174, 3188, 3193, 3462, 3525, 3577, 3672, 3684, 3757
Zero-point energy: 629.9 kJ/mol
Entropy at 298.15 K (vibrations below 60 cm^-1 counted as 60): 598.3 J/(mol K)
Rotational constants (GHz): 0.464, 0.155, 0.123

C#Cc1nnc(C(=O)O)c(/C(=C\c2ccc(N)cc2)NO)n1, C14H11N5O3

Vibrational wavenumbers, cm⁻¹: 22, 30, 51, 62, 66, 75, 105, 114, 135, 165, 170, 193, 223, 256, 287, 293, 313, 329, 352, 357, 367, 400, 415, 432, 477, 494, 514, 540, 556, 581, 601, 640, 651, 652, 666, 670, 678, 703, 728, 742, 760, 765, 805, 831, 835, 840, 852, 877, 894, 960, 974, 976, 1032, 1056, 1085, 1088, 1110, 1145, 1179, 1199, 1231, 1240, 1287, 1310, 1316, 1331, 1355, 1365, 1391, 1417, 1428, 1464, 1500, 1539, 1555, 1559, 1621, 1656, 1673, 1702, 1840, 2184, 3165, 3174, 3182, 3192, 3194, 3459, 3497, 3572, 3672, 3677, 3824
Zero-point energy: 627.7 kJ/mol
Entropy at 298.15 K (vibrations below 60 cm^-1 counted as 60): 606.6 J/(mol K)
Rotational constants (GHz): 0.394, 0.226, 0.188

C#Cc1nnc(C(/C=N/c2cccnc2)=C/OC)o1, C13H10N4O2

Vibrational wavenumbers, cm⁻¹: 30, 33, 39, 47, 71, 78, 110, 139, 140, 150, 188, 215, 253, 278, 333, 336, 361, 416, 427, 451, 509, 521, 544, 597, 619, 627, 648, 682, 692, 716, 723, 760, 778, 831, 872, 926, 931, 963, 990, 995, 1000, 1003, 1022, 1039, 1059, 1062, 1127, 1161, 1184, 1192, 1215, 1252, 1263, 1277, 1297, 1358, 1359, 1396, 1426, 1449, 1486, 1508, 1511, 1512, 1555, 1595, 1613, 1629, 1661, 1692, 2195, 3043, 3078, 3122, 3163, 3168, 3177, 3179, 3198, 3212, 3462
Zero-point energy: 555.8 kJ/mol
Entropy at 298.15 K (vibrations below 60 cm^-1 counted as 60): 564.8 J/(mol K)
Rotational constants (GHz): 0.411, 0.238, 0.160